Calculated positions (Å) and forces (eV/Å, ±0.009), a distorted molecule. Atoms in the order of the SMILES, hydrogens last

## O=C(O)[C@@H]1C[C@@H]1C(F)F

Energy above the relaxed shape: 0.225 eV

Positions:
O1 0.884 -1.864 0.096
C2 -0.213 -1.445 0.471
O3 -0.936 -2.089 1.454
C4 -0.912 -0.238 0.021
C5 -0.577 0.226 -1.365
C6 -0.184 1.061 -0.201
C7 1.252 1.197 0.211
F8 1.747 2.294 -0.365
F9 1.370 1.321 1.528
H10 -0.393 -2.887 1.678
H11 -1.959 -0.181 0.364
H12 -1.377 0.628 -1.992
H13 0.192 -0.261 -1.899
H14 -0.716 1.927 0.038
H15 1.848 0.307 -0.095

Forces:
O1 -1.971 0.767 0.494
C2 1.486 -1.345 0.869
O3 1.272 -0.461 -0.742
C4 -1.088 -0.271 -0.079
C5 -1.033 1.362 -0.306
C6 1.110 -0.955 0.367
C7 -0.087 -2.172 -1.352
F8 0.511 0.910 -0.309
F9 -0.033 0.352 1.187
H10 -0.624 0.904 -0.202
H11 0.795 0.035 -0.273
H12 0.219 -0.308 0.319
H13 0.681 -0.638 -0.247
H14 -0.961 1.113 0.149
H15 -0.276 0.709 0.125